Calculated deprotonation enthalpies (gas phase, 298.15 K, from a machine-learned potential, ±2 kJ/mol)

**C#CCS(=O)(=O)NCNC(C)=O**

ion formed,atom,deprotonation enthalpy (kJ/mol)
C#CCS(=O)(=O)[N-]CNC(C)=O,N,1408
C#CCS(=O)(=O)NC[N-]C(C)=O,N,1426
C#C[CH-]S(=O)(=O)NCNC(C)=O,C,1440
[C-]#CCS(=O)(=O)NCNC(C)=O,C,1468
C#CCS(=O)(=O)NCNC([CH2-])=O,C,1517

**CC(=O)Oc1csc(C=O)n1**

ion formed,atom,deprotonation enthalpy (kJ/mol)
[CH2-]C(=O)Oc1csc(C=O)n1,C,1478

**CC(=O)NCC(O)(O)c1ccc(Cl)cc1**

ion formed,atom,deprotonation enthalpy (kJ/mol)
CC(=O)[N-]CC(O)(O)c1ccc(Cl)cc1,N,1437
CC(=O)NCC([O-])(O)c1ccc(Cl)cc1,O,1439
[CH2-]C(=O)NCC(O)(O)c1ccc(Cl)cc1,C,1496